Calculated positions (Å) and forces (kcal/mol/Å, ±0.2), one bond to hydrogen stretched or pressed. Atoms in the order of the SMILES, hydrogens last

molecule                  bond     relaxed length (Å)  length (Å)  force on H, away from its neighbour (kcal/mol/Å)  energy above the relaxed shape (kcal/mol)
CO[P@@](=O)(O)OCC(N)=O    C7–H16   1.093               1.420       -101.4                                            22.5
COC[C@H]1CC[C@H](CCO)CC1  C12–H32  1.094               1.312       -87.4                                             11.7
CP(C)c1ccc(CO)o1          C3–H15   1.090               1.416       -102.1                                            22.7
C=C(C)CN(C)/C=C/OC        C4–H17   1.093               0.963       142.8                                             8.2
C#C[C@@H]1CO[C@H](OO)C1   C4–H13   1.085               0.956       149.1                                             8.5
O=Cc1ccc(OP(=O)(O)O)cc1   C5–H16   1.079               0.949       156.2                                             8.9
C=C[C@@H](CO)S/C=C/CN     C8–H19   1.086               0.999       86.6                                              3.4

**CO[P@@](=O)(O)OCC(N)=O**

{"atoms": ["C", "O", "P", "O", "O", "O", "C", "C", "N", "O", "H", "H", "H", "H", "H", "H", "H", "H"],
 "positions": [[0.346, -0.217, -3.3], [-0.179, 0.787, -2.422], [0.297, 0.792, -0.933], [1.692, 0.437, -0.691], [-0.206, 2.198, -0.485], [-0.697, -0.252, -0.226], [-0.273, -0.872, 0.965], [-0.415, 0.06, 2.16], [-0.355, -0.548, 3.361], [-0.557, 1.267, 2.045], [0.13, 0.117, -4.308], [-0.15, -1.168, -3.111], [1.418, -0.32, -3.155], [-0.409, 2.153, 0.47], [-0.892, -1.754, 1.108], [1.091, -1.256, 0.868], [-0.337, 0.022, 4.187], [-0.191, -1.533, 3.445]],
 "forces": [[-0.3, -0.6, 0.5], [0.0, -0.3, 0.6], [2.7, 3.5, -1.4], [0.0, 0.7, -1.5], [-0.1, -1.3, -0.2], [6.7, -7.1, 8.8], [75.9, -18.9, -9.0], [7.9, -3.1, -1.9], [-0.9, -0.7, 0.1], [-0.7, 1.1, -0.8], [-0.2, 0.0, -0.4], [0.2, 0.4, -0.1], [0.2, 0.0, -0.1], [0.2, 0.1, 0.4], [5.2, -2.4, -1.5], [-97.1, 28.3, 7.3], [-0.4, 0.1, -0.3], [0.6, 0.3, -0.4]]}

**COC[C@H]1CC[C@H](CCO)CC1**

{"atoms": ["C", "O", "C", "C", "C", "C", "C", "C", "C", "O", "C", "C", "H", "H", "H", "H", "H", "H", "H", "H", "H", "H", "H", "H", "H", "H", "H", "H", "H", "H", "H", "H"],
 "positions": [[0.342, 2.06, -4.095], [0.23, 1.508, -2.807], [-0.276, 0.191, -2.851], [-0.408, -0.354, -1.443], [0.94, -0.431, -0.731], [0.799, -1.01, 0.673], [-0.195, -0.217, 1.517], [-0.392, -0.82, 2.905], [0.855, -0.868, 3.76], [1.33, 0.464, 3.92], [-1.537, -0.125, 0.793], [-1.395, 0.457, -0.608], [1.02, 1.471, -4.721], [-0.633, 2.108, -4.59], [0.738, 3.065, -3.988], [-1.256, 0.189, -3.348], [0.399, -0.444, -3.441], [-0.802, -1.373, -1.542], [1.359, 0.576, -0.672], [1.637, -1.032, -1.32], [1.777, -1.03, 1.156], [0.454, -2.05, 0.605], [0.197, 0.797, 1.639], [-1.151, -0.244, 3.44], [-0.777, -1.84, 2.803], [1.62, -1.492, 3.289], [0.615, -1.308, 4.731], [2.112, 0.443, 4.472], [-2.233, 0.475, 1.384], [-1.968, -1.132, 0.725], [-1.036, 1.486, -0.546], [-2.562, 0.492, -1.206]],
 "forces": [[0.2, -0.3, -0.4], [0.0, 0.0, 0.4], [-0.6, -0.2, -0.3], [-5.5, 0.1, -3.1], [-0.4, 0.7, 1.5], [-0.1, -0.1, -0.4], [1.1, 0.0, -0.9], [-0.8, 0.2, -0.5], [0.7, 0.0, -0.4], [-0.1, -0.1, -0.2], [-5.1, -0.9, -1.8], [-64.6, -0.5, -32.7], [0.0, 0.0, 0.2], [-0.2, 0.0, 0.0], [0.1, 0.2, 0.2], [0.4, 0.0, 0.5], [0.4, -0.1, -0.1], [0.2, 0.2, 0.1], [0.4, 0.4, 0.1], [-0.4, 0.0, -0.3], [0.0, 0.0, 0.0], [0.1, 0.2, 0.1], [0.3, 0.4, 0.2], [-0.1, 0.0, 0.0], [0.0, 0.0, 0.1], [-0.2, 0.3, 0.3], [-0.2, -0.1, 0.3], [0.1, 0.0, 0.0], [0.3, -0.2, -0.3], [0.3, 0.8, 0.1], [-4.5, 0.6, -2.2], [77.9, -1.6, 39.5]]}

**CP(C)c1ccc(CO)o1**

{"atoms": ["C", "P", "C", "C", "C", "C", "C", "C", "O", "O", "H", "H", "H", "H", "H", "H", "H", "H", "H", "H", "H"],
 "positions": [[2.768, -0.34, 0.009], [1.602, -0.897, 1.317], [1.39, 0.694, 2.211], [0.068, -0.921, 0.368], [-0.866, -1.901, 0.227], [-1.881, -1.392, -0.641], [-1.496, -0.134, -0.976], [-2.092, 0.933, -1.816], [-2.554, 2.042, -1.058], [-0.311, 0.173, -0.376], [2.411, 0.554, -0.501], [3.733, -0.13, 0.469], [2.904, -1.138, -0.718], [0.611, 0.585, 2.964], [1.048, 1.753, 1.335], [2.323, 0.938, 2.719], [-0.825, -2.867, 0.697], [-2.779, -1.885, -0.969], [-1.367, 1.259, -2.568], [-2.96, 0.53, -2.332], [-1.809, 2.387, -0.563]],
 "forces": [[0.2, -0.8, 0.7], [-1.1, 7.8, -3.0], [-19.8, 59.9, -55.4], [-0.6, 0.5, -0.2], [-0.1, -1.0, 0.6], [-0.5, 0.4, -0.5], [0.6, -0.8, 0.3], [-0.1, 0.5, -0.3], [-0.1, -0.2, -0.1], [0.2, -0.9, -0.3], [-0.7, -0.1, 0.9], [0.2, 0.1, 0.0], [0.3, -0.8, -0.5], [-2.8, 5.1, -3.3], [25.0, -75.0, 64.6], [-0.9, 5.2, -3.9], [0.0, 0.0, -0.2], [0.1, 0.0, 0.1], [-0.1, -0.2, 0.1], [0.0, 0.1, 0.1], [0.2, 0.0, 0.3]]}

**C=C(C)CN(C)/C=C/OC**

{"atoms": ["C", "C", "C", "C", "N", "C", "C", "C", "O", "C", "H", "H", "H", "H", "H", "H", "H", "H", "H", "H", "H", "H", "H", "H", "H"],
 "positions": [[-2.256, -2.006, -1.33], [-1.517, -0.933, -1.042], [-0.518, -0.366, -2.005], [-1.658, -0.241, 0.292], [-0.459, -0.247, 1.124], [0.048, -1.562, 1.433], [0.49, 0.741, 0.846], [1.82, 0.587, 0.947], [2.761, 1.566, 0.78], [2.267, 2.826, 0.389], [-2.968, -2.402, -0.618], [-2.172, -2.509, -2.284], [-0.534, -0.907, -2.949], [-0.726, 0.687, -2.202], [0.491, -0.411, -1.591], [-2.462, -0.717, 0.856], [-1.902, 0.68, 0.155], [0.62, -2.007, 0.607], [-0.789, -2.219, 1.658], [0.694, -1.505, 2.309], [0.058, 1.694, 0.578], [2.287, -0.35, 1.206], [3.13, 3.473, 0.276], [1.731, 2.76, -0.562], [1.597, 3.24, 1.148]],
 "forces": [[0.9, 0.2, -0.9], [-0.7, -3.4, 0.3], [0.8, 0.2, -0.3], [34.0, -129.1, 19.6], [1.2, -3.1, 1.0], [0.8, 1.1, 0.8], [-0.2, -1.0, 0.1], [-0.3, 0.1, 0.0], [-0.3, 0.0, -0.3], [-0.2, -0.2, 0.5], [-0.1, -0.2, 0.3], [-0.2, 0.0, 0.1], [-0.1, 0.3, 0.3], [0.1, -0.1, -0.1], [-0.4, 0.0, -0.2], [0.6, -1.9, 0.1], [-36.0, 136.7, -20.3], [0.3, -0.2, -0.2], [-0.3, -0.2, 0.0], [-0.1, -0.3, -0.4], [-0.1, 0.7, -0.2], [-0.2, 0.3, -0.1], [0.1, 0.1, -0.1], [0.2, 0.0, 0.1], [0.2, -0.1, -0.3]]}

**C#C[C@@H]1CO[C@H](OO)C1**

{"atoms": ["C", "C", "C", "C", "O", "C", "O", "O", "C", "H", "H", "H", "H", "H", "H", "H", "H"],
 "positions": [[-1.452, 1.084, -2.847], [-0.934, 1.054, -1.759], [-0.295, 0.998, -0.452], [1.113, 0.403, -0.477], [1.351, 0.067, 0.887], [0.159, -0.492, 1.389], [0.133, -1.884, 1.185], [1.168, -2.441, 2.026], [-0.995, 0.071, 0.558], [-1.913, 1.11, -3.802], [-0.23, 2.004, -0.036], [1.139, -0.487, -1.11], [1.789, 1.019, -0.754], [0.134, -0.287, 2.457], [1.959, -2.149, 1.553], [-1.497, -0.746, 0.045], [-1.722, 0.595, 1.173]],
 "forces": [[-0.1, -0.2, -0.2], [-0.1, 0.4, 0.2], [-0.8, -1.8, 0.2], [-100.9, -92.8, 40.1], [-1.8, -1.1, 1.2], [1.2, 0.2, 0.3], [-0.3, 0.0, -0.2], [-0.7, -0.2, 0.4], [-0.8, 0.8, 1.0], [0.0, 0.1, -0.1], [0.1, 0.1, 0.0], [-2.0, -1.5, 0.6], [105.3, 96.6, -42.6], [-0.1, -0.1, 0.0], [0.7, 0.2, -0.2], [-0.1, -0.3, -0.2], [0.4, -0.4, -0.4]]}

**O=Cc1ccc(OP(=O)(O)O)cc1**

{"atoms": ["O", "C", "C", "C", "C", "C", "O", "P", "O", "O", "O", "C", "C", "H", "H", "H", "H", "H", "H", "H"],
 "positions": [[4.308, 0.296, -1.652], [3.452, 0.995, -1.161], [2.188, 0.489, -0.592], [1.275, 1.386, -0.046], [0.078, 0.937, 0.501], [-0.182, -0.426, 0.478], [-1.336, -0.951, 1.043], [-2.769, -0.376, 0.706], [-3.014, 1.031, 0.986], [-3.673, -1.39, 1.498], [-2.937, -0.809, -0.799], [0.717, -1.341, -0.061], [1.906, -0.879, -0.596], [3.58, 2.091, -1.11], [1.503, 2.444, -0.043], [-0.556, 1.534, 0.879], [-4.061, -0.974, 2.273], [-3.49, -0.191, -1.285], [0.468, -2.391, -0.05], [2.629, -1.559, -1.023]],
 "forces": [[0.2, -0.4, -0.2], [0.1, 0.6, 0.1], [0.4, 0.2, -0.1], [0.4, -1.2, -0.4], [100.1, -97.1, -60.4], [2.4, -0.7, -1.1], [0.6, 0.5, -0.1], [-1.2, 0.7, 0.7], [0.9, -0.6, -0.2], [0.2, 0.1, -0.3], [-0.2, 0.2, -0.8], [-0.2, -0.2, 0.1], [0.2, -0.2, -0.1], [-0.1, -0.2, 0.0], [-0.2, -0.2, 0.1], [-103.6, 99.1, 62.1], [-0.1, 0.0, 0.1], [0.4, -0.4, 0.4], [0.0, -0.2, 0.0], [-0.2, 0.1, 0.1]]}

**C=C[C@@H](CO)S/C=C/CN**

{"atoms": ["C", "C", "C", "C", "O", "S", "C", "C", "C", "N", "H", "H", "H", "H", "H", "H", "H", "H", "H", "H", "H", "H", "H"],
 "positions": [[-0.952, -2.501, -1.335], [0.338, -2.162, -1.351], [0.883, -0.844, -1.799], [-0.128, 0.093, -2.442], [0.481, 1.263, -2.94], [1.749, -0.007, -0.418], [0.42, 0.201, 0.709], [0.271, 1.296, 1.459], [-0.763, 1.413, 2.541], [-0.22, 1.486, 3.898], [-1.258, -3.479, -0.994], [-1.731, -1.83, -1.667], [1.079, -2.871, -1.001], [1.696, -1.01, -2.509], [-0.589, -0.404, -3.295], [-0.916, 0.336, -1.721], [0.999, 1.635, -2.218], [-0.247, -0.648, 0.818], [0.898, 2.065, 1.339], [-1.438, 0.559, 2.489], [-1.365, 2.308, 2.381], [0.403, 0.706, 4.058], [0.337, 2.324, 4.007]],
 "forces": [[0.7, 0.2, -0.1], [-0.5, -0.5, 0.2], [-0.2, 0.1, -0.3], [-0.1, 0.2, 0.4], [0.2, 0.0, 0.1], [0.1, 0.4, 0.3], [-1.7, -1.4, 0.4], [-51.2, -64.5, 10.3], [-1.1, -1.7, -0.7], [0.1, 0.8, 0.0], [-0.1, -0.2, 0.1], [-0.2, 0.2, 0.0], [0.0, 0.1, -0.1], [0.1, 0.0, -0.2], [0.1, 0.0, -0.1], [0.1, 0.0, -0.1], [-0.1, -0.1, -0.2], [0.0, -0.3, -0.3], [53.9, 67.0, -10.3], [-0.1, 0.4, 0.2], [-0.1, 0.0, 0.1], [0.3, -0.4, 0.1], [-0.1, -0.2, 0.1]]}